Computed enthalpies of isomers (gas phase, 298.15 K)

**C8H13NO3 (±0.02 eV)**

isomer: ΔH relative to the lowest isomer listed (eV)
COC(=O)C/C(=N\O)C1CCC1: 2.351
CC(=O)OC/C(=N\O)C1CCC1: 2.281
CC#C[C@](O)(CNC(C)=O)OC: 1.637
C#CC[C@](O)(CNC(C)=O)OC: 1.593
CC(=O)CC/C(CC(C)=O)=N/O: 1.546
C#CCC[C@](O)(NC(C)=O)OC: 1.515
CC#CC[C@](O)(NC(C)=O)OC: 1.328
CN(C)CC(O)(O)c1ccco1: 1.247
COC[C@](N)(O)Cc1ccco1: 1.217
CO[C@](O)(CCN)c1ccco1: 1.144
CC(=O)C[C@](O)(C#N)CCCO: 0.610
C=C[C@H](CNC(C)=O)OC(C)=O: 0.000

**C10H13ClO2 (±0.02 eV)**

CO[C@](O)(CCl)Cc1ccccc1: 0.562
C[C@H](O)[C@@H](O)Cc1ccc(Cl)cc1: 0.329
OC(O)(CCCl)Cc1ccccc1: 0.000

**C13H20O2Si (±0.011 eV)**

COc1ccc(/C=C\[C@H](O)[Si](C)(C)C)cc1: 0.134
COc1ccc(/C=C/[C@H](O)[Si](C)(C)C)cc1: 0.000

**C16H23NO3S (±0.013 eV)**

COC(=O)[C@H]1CCCC[C@H]1C#C[C@@H]1SCC[C@H]2OCN[C@H]21: 0.190
COC(=O)[C@H]1CCCC[C@H]1C#C[C@H]1SCC[C@@H]2OCN[C@@H]12: 0.177
COC(=O)[C@H]1CCCC[C@H]1C#C[C@@H]1SCC[C@@H]2OCN[C@@H]21: 0.169
COC(=O)[C@H]1CCCC[C@H]1C#C[C@@H]1SCC[C@H]2OCN[C@@H]21: 0.000